**Calculated conformers of O=C(O)/C=C(\C1CC1)[N+](=O)[O-] (isolated molecules, atoms numbered as in the SMILES, hydrogens last, ±0.4 kJ/mol)**

| conformer | shape | ΔE (kJ/mol) |
| --- | --- | --- |
| 1 | O1-C2-O3-H12 0°; O1-C2-C4-C5 20°; C4-C5-C6-C7 50°; C4-C5-N9-O10 -26° | 0.00 |
| 2 | O1-C2-O3-H12 -1°; O1-C2-C4-C5 134°; C4-C5-C6-C7 -40°; C4-C5-N9-O10 16° | 3.20 |
| 3 | O1-C2-O3-H12 178°; O1-C2-C4-C5 -37°; C4-C5-C6-C7 -115°; C4-C5-N9-O10 -160° | 20.57 |